Vibrations, computed (gas phase, harmonic)

C#CCc1cc(OC)c(C)c(N(C)CC(F)(F)F)c1F, C14H15F4NO:

Vibrational wavenumbers, cm⁻¹: 22, 26, 34, 55, 78, 88, 103, 119, 127, 134, 170, 172, 201, 211, 224, 249, 263, 276, 313, 316, 327, 360, 364, 386, 412, 414, 442, 487, 528, 539, 560, 599, 631, 643, 660, 664, 679, 687, 724, 768, 853, 865, 882, 906, 948, 953, 980, 1031, 1048, 1064, 1079, 1123, 1150, 1160, 1183, 1189, 1218, 1229, 1243, 1250, 1258, 1291, 1309, 1312, 1342, 1361, 1387, 1412, 1434, 1459, 1467, 1471, 1481, 1485, 1496, 1500, 1506, 1507, 1514, 1520, 1526, 1639, 1662, 2180, 2987, 3022, 3035, 3044, 3046, 3079, 3090, 3098, 3109, 3128, 3144, 3157, 3158, 3226, 3464
Zero-point energy: 168.3 kcal/mol
Entropy at 298.15 K (vibrations below 60 cm^-1 counted as 60): 620.1 J/(mol K)
Rotational constants (GHz): 0.539, 0.195, 0.160

C#CCc1ccccc1NN, C9H10N2:

Vibrational wavenumbers, cm⁻¹: 64, 94, 119, 179, 231, 272, 309, 334, 374, 403, 457, 491, 534, 580, 627, 646, 658, 670, 742, 763, 818, 856, 871, 931, 946, 953, 961, 988, 1072, 1109, 1177, 1189, 1212, 1223, 1298, 1321, 1326, 1342, 1357, 1471, 1489, 1512, 1553, 1639, 1658, 1690, 2172, 3036, 3095, 3173, 3187, 3204, 3212, 3443, 3463, 3560, 3576
Zero-point energy: 108.1 kcal/mol
Entropy at 298.15 K (vibrations below 60 cm^-1 counted as 60): 412.3 J/(mol K)
Rotational constants (GHz): 1.483, 1.003, 0.655

C#CCc1nc2c([Si](C)(C)C)cccc2s1, C13H15NSSi:

Vibrational wavenumbers, cm⁻¹: 8, 41, 69, 76, 105, 120, 151, 162, 173, 175, 188, 200, 205, 218, 246, 273, 299, 319, 353, 395, 422, 501, 523, 530, 590, 602, 635, 649, 654, 673, 680, 700, 706, 718, 761, 765, 779, 796, 813, 866, 867, 873, 884, 924, 929, 983, 987, 1075, 1141, 1177, 1198, 1227, 1246, 1270, 1281, 1284, 1291, 1326, 1334, 1416, 1455, 1463, 1464, 1464, 1466, 1472, 1481, 1494, 1558, 1598, 1613, 2185, 3026, 3027, 3027, 3052, 3097, 3106, 3108, 3109, 3111, 3123, 3124, 3174, 3190, 3205, 3462
Zero-point energy: 150.8 kcal/mol
Entropy at 298.15 K (vibrations below 60 cm^-1 counted as 60): 564.5 J/(mol K)
Rotational constants (GHz): 0.741, 0.284, 0.220

C#CCc1ncnc(O[C@H]2CC[C@H](/C=C/C3CCC3)CN2)n1, C17H22N4O:

Vibrational wavenumbers, cm⁻¹: 15, 22, 30, 41, 54, 67, 76, 98, 113, 150, 160, 192, 200, 223, 241, 252, 291, 308, 312, 336, 375, 387, 428, 452, 460, 480, 491, 514, 579, 614, 646, 647, 658, 662, 696, 706, 780, 805, 815, 819, 836, 842, 853, 907, 913, 938, 950, 951, 962, 976, 978, 989, 997, 1000, 1005, 1022, 1037, 1041, 1064, 1078, 1102, 1116, 1138, 1161, 1164, 1189, 1191, 1203, 1218, 1226, 1237, 1256, 1257, 1258, 1264, 1266, 1284, 1294, 1299, 1307, 1328, 1339, 1349, 1355, 1364, 1372, 1381, 1395, 1396, 1436, 1454, 1467, 1481, 1489, 1490, 1491, 1498, 1513, 1517, 1520, 1599, 1615, 1716, 2183, 2943, 2975, 3011, 3025, 3048, 3050, 3052, 3056, 3058, 3068, 3080, 3085, 3111, 3114, 3117, 3118, 3119, 3130, 3134, 3193, 3461, 3506
Zero-point energy: 233.3 kcal/mol
Entropy at 298.15 K (vibrations below 60 cm^-1 counted as 60): 625.8 J/(mol K)
Rotational constants (GHz): 0.533, 0.115, 0.098